**Reaction enthalpies from bond strengths, calculated (isolated molecules, 298.15 K, bond dissociation enthalpies in kcal/mol, from a machine-learned potential, ±0.5 kcal/mol)**

NC(=O)CC(=O)O + hydrogen peroxide, OO → NC(=O)CO + O=C(O)O
Broken: C-C in NC(=O)CC(=O)O 89.7, O-O in hydrogen peroxide, OO 50.1
Formed: C-O in NC(=O)CO 92.2, C-O in O=C(O)O 111.2
ΔH = 139.8 - 203.4 = -63.6 kcal/mol